Reaction enthalpies from bond strengths (computed, isolated molecules, 298.15 K, bond dissociation enthalpies in kcal/mol, ±0.5 kcal/mol)

C=CCOCC=CC#CC + chloromethane, CCl -> C=CCOCC + CC#CC=CCl
Broken: C-C in C=CCOCC=CC#CC 100.5, C-Cl in chloromethane, CCl 83.6
Formed: C-C in C=CCOCC 87.5, C-Cl in CC#CC=CCl 97.0
ΔH = 184.1 - 184.5 = -0.4 kcal/mol

CON1CCN(C(C)=O)CC1 + hydrogen, [H][H] -> CON1CCNCC1 + acetaldehyde, CC=O
Broken: N-C in CON1CCN(C(C)=O)CC1 90.8, H-H in hydrogen, [H][H] 104.1
Formed: N-H in CON1CCNCC1 94.9, C-H in acetaldehyde, CC=O 89.1
ΔH = 194.9 - 184.0 = 10.9 kcal/mol